Calculated geometry (isolated molecules, Å, at the energy minimum):

19
C8H8N2O
H -0.51 -2.08 3.44
N -1.46 -2.60 1.66
C -0.09 -0.79 1.63
C -0.62 -0.96 0.35
C -0.32 -0.12 -0.73
H 0.71 0.73 -3.13
H 1.22 0.44 2.85
H -0.65 1.79 -2.69
C 1.11 1.11 0.83
C -0.65 -1.85 2.40
O 0.96 1.83 -1.39
H 0.87 2.49 -3.28
H -1.98 -2.48 -0.30
C 0.55 0.92 -0.47
H 1.78 1.95 0.96
N -1.43 -2.05 0.42
C 0.80 0.28 1.87
C 0.44 1.69 -2.69
H -0.75 -0.28 -1.71

Structure: COc1ccc2cn[nH]c2c1

21
C8H9N3O
N -2.42 2.42 0.95
C 1.45 0.45 0.40
N -2.55 1.26 0.34
H 2.84 -1.95 0.35
H -1.37 -1.57 -1.94
C -0.77 -0.37 -0.28
H -3.22 2.99 1.15
N -1.21 2.83 1.30
C -1.66 -1.40 -0.91
C 0.60 -0.52 -0.20
O 1.08 -1.68 -0.73
H -1.57 -2.36 -0.39
C 2.48 -1.90 -0.68
H 2.51 0.28 0.44
H 3.03 -1.13 -1.23
C -0.44 1.80 0.87
H -2.69 -1.08 -0.87
H 2.64 -2.86 -1.16
H 1.60 2.35 1.39
C -1.28 0.83 0.27
C 0.95 1.62 0.94

Structure: COc1ccc2n[nH]nc2c1C

20
C9H8N2O
H 2.98 -0.90 1.63
H -4.06 1.98 -0.14
C -3.05 1.58 -0.04
O 2.32 -1.56 -0.23
C -1.50 0.02 -0.55
C 0.76 0.17 0.40
H 0.48 -2.54 -1.60
N -2.76 0.49 -0.70
H -2.40 3.14 1.32
C -1.11 -1.16 -1.23
C 1.11 -0.97 -0.27
H 4.20 -1.54 0.50
C -0.55 0.68 0.27
C -2.12 2.24 0.79
C 3.30 -0.93 0.59
N -0.88 1.82 0.95
C 0.16 -1.64 -1.09
H -1.84 -1.66 -1.85
H 1.44 0.71 1.04
H 3.51 0.08 0.24

Structure: COc1ccc2nccnc2c1

23
C10H8N2O3
O -2.12 2.11 -0.47
N 2.87 -1.16 -0.33
C -0.49 0.45 -0.06
C -2.99 0.55 1.59
C -1.46 1.22 -0.92
O -1.53 0.89 -2.21
N 0.78 -0.30 -1.98
C 0.69 -0.15 -0.63
H -3.55 0.21 2.46
C 0.49 0.00 2.14
H 0.35 0.06 3.20
C 1.64 -0.49 1.60
H -0.76 0.32 -2.43
H 1.93 -0.95 -3.54
H 3.82 -1.70 -2.07
H -2.99 -0.22 0.82
C -0.60 0.43 1.32
C 2.93 -1.26 -1.64
C 1.75 -0.61 0.19
O -1.66 0.79 2.05
H 2.46 -0.83 2.21
C 1.87 -0.84 -2.47
H -3.42 1.46 1.18

Structure: COc1ccc2nccnc2c1C(=O)O

19
C8H7N3O
H -2.27 -0.69 1.91
C 2.54 -0.82 -1.51
H -0.65 -2.57 1.50
H 3.14 -2.87 -1.11
N -0.21 0.90 -0.22
O -2.10 1.60 0.87
N 1.69 0.16 -1.30
C 2.42 -2.09 -0.91
C 0.68 -0.11 -0.45
C -0.54 -1.60 1.03
H -2.71 3.49 0.56
H -1.91 2.75 -0.86
C 0.55 -1.38 0.15
H -0.93 3.29 0.52
C -1.89 2.86 0.22
C -1.42 -0.59 1.26
H 3.37 -0.62 -2.18
C -1.19 0.65 0.60
N 1.43 -2.38 -0.08

Structure: COc1ccc2nccnc2n1

32
C12H15N3OS
H 0.07 0.79 3.56
H 3.02 1.48 -2.91
H 2.51 3.30 1.27
H -2.82 2.17 1.31
H -1.82 -0.64 -0.02
O 0.05 -1.86 -3.05
H 0.79 -1.34 2.47
N 1.08 1.83 1.42
H -0.64 -3.00 -1.46
H -2.69 -0.42 1.50
S -2.54 1.57 0.15
C 0.46 0.82 0.82
C 2.04 2.49 0.74
C 1.63 -0.14 -3.07
C -1.93 0.01 0.85
N 0.22 -0.58 -1.16
N 2.46 2.25 -0.48
C 0.83 0.46 -0.51
H 1.87 -0.44 -4.08
C 2.24 0.89 -2.44
H -0.89 -1.88 2.47
C -0.84 0.78 2.96
H -1.61 0.23 3.50
H -1.83 -1.90 -2.17
H 0.04 -1.89 0.96
H -1.30 -3.34 -3.08
C 1.85 1.22 -1.11
C -1.00 -2.56 -2.39
C -0.60 0.09 1.62
C 0.61 -0.85 -2.37
C -0.13 -1.35 1.89
H -1.15 1.81 2.83

Structure: COc1ccc2ncnc(C(C)(C)CS)c2n1